# Reaction thermochemistry, computed (isolated molecules, 298.15 K, from a machine-learned potential, ±3 kJ/mol)

{"reaction": "O=C(O)CC(C(=O)O)c1ccc(Cl)cc1 + O[N+](=O)[O-] -> O=C(O)CC(C(=O)O)c1ccc(Cl)c([N+](=O)[O-])c1 + O", "type": "nitration of the aromatic ring with nitric acid", "reaction_enthalpy_kj_per_mol": -95.3}
{"reaction": "O=C(O)CC(CB(O)O)C(=O)O -> CC(CB(O)O)C(=O)O + O=C=O", "type": "loss of carbon dioxide", "reaction_enthalpy_kj_per_mol": -34.9}